# Reaction thermochemistry (calculated, isolated molecules, 298.15 K, ±0.019 to 0.04 eV)

reaction                                                                                                           type                                                ΔH (eV)  Gibbs energy of reaction (eV)  log10 K
NNC1OCC1C(=O)O → NNC1CCO1 + carbon dioxide (O=C=O)                                                                 loss of carbon dioxide                              -0.287   -0.749                         12.7
NNC1OCC1C(=O)O + methanol (CO) → COC(=O)C1COC1NN + water (O)                                                       esterification with methanol                        -0.199   -0.158                         2.7
NNC1OCC1C(=O)O + chlorine (ClCl) → NNC1OC(Cl)C1C(=O)O + hydrogen chloride (Cl)                                     chlorination of a saturated carbon                  -1.411   -1.398                         23.6
NNC1OCC1C(=O)O + methylamine (CN) → CNC(=O)C1COC1NN + water (O)                                                    condensation of the acid with methylamine           -0.323   -0.321                         5.4
CC(=O)Oc1cc(S)n[nH]1 + methane (C) → ethane (CC) + O=COc1cc(S)n[nH]1                                               exchange of groups with methane                     0.472    0.465                          -7.9
CC(=O)Oc1cc(S)n[nH]1 + chlorine (ClCl) → CC(=O)Oc1[nH]nc(S)c1Cl + hydrogen chloride (Cl)                           chlorination of the aromatic ring                   -1.088   -1.076                         18.2
CC(=O)Oc1cc(S)n[nH]1 + water (O) → acetic acid (CC(=O)O) + Oc1cc(S)n[nH]1                                          hydrolysis of the C(=O)-O bond                      -0.045   -0.116                         2.0
CC(=O)Oc1cc(S)n[nH]1 + chlorine (ClCl) → O=C(CCl)Oc1cc(S)n[nH]1 + hydrogen chloride (Cl)                           chlorination of a saturated carbon                  -0.943   -0.904                         15.3
FC(F)C1=CC1 + hydrogen bromide (Br) → FC(F)C1(Br)CC1                                                               addition of hydrogen bromide to the C=C bond        -1.846   -1.329                         22.5
FC(F)C1=CC1 + hydrogen ([H][H]) → difluoromethylcyclopropane (FC(F)C1CC1)                                          hydrogenation of the C=C bond                       -2.523   -2.103                         35.6
FC(F)C1=CC1 + water (O) → OC1CC1C(F)F                                                                              addition of water to the C=C bond                   -1.608   -1.084                         18.3
FC(F)C1=CC1 + chlorine (ClCl) → FC(F)C1=CC1Cl + hydrogen chloride (Cl)                                             chlorination of a saturated carbon                  -1.399   -1.376                         23.3
O=P(O)(O)OP(=O)(O)OCc1ccncc1 + chlorine (ClCl) → O=P(O)(O)OP(=O)(O)OCc1ccncc1Cl + hydrogen chloride (Cl)           chlorination of the aromatic ring                   -1.196   -1.171                         19.8
O=P(O)(O)OP(=O)(O)OCc1ccncc1 + water (O) → O=P(O)(O)OP(=O)(O)O + OCc1ccncc1                                        hydrolysis of the phosphate                         0.114    0.014                          -0.2
O=P(O)(O)OP(=O)(O)OCc1ccncc1 + nitric acid (O[N+](=O)[O-]) → O=[N+]([O-])c1cnccc1COP(=O)(O)OP(=O)(O)O + water (O)  nitration of the aromatic ring with nitric acid     -1.184   -1.092                         18.5
O=P(O)(O)OP(=O)(O)OCc1ccncc1 + methane (C) → COP(=O)(O)OP(=O)(O)O + Cc1ccncc1                                      exchange of groups with methane                     0.154    -0.026                         0.4
O=C(NCBr)c1cccc([N+](=O)[O-])c1 + chlorine (ClCl) → O=C(NCBr)c1ccc(Cl)c([N+](=O)[O-])c1 + hydrogen chloride (Cl)   chlorination of the aromatic ring                   -0.942   -0.918                         15.5
O=C(NCBr)c1cccc([N+](=O)[O-])c1 + methane (C) → Cc1cccc([N+](=O)[O-])c1 + O=CNCBr                                  exchange of groups with methane                     0.353    0.197                          -3.3
O=C(NCBr)c1cccc([N+](=O)[O-])c1 + water (O) → NCBr + O=C(O)c1cccc([N+](=O)[O-])c1                                  hydrolysis of the C(=O)-N bond                      0.035    -0.040                         0.7
O=C(NCBr)c1cccc([N+](=O)[O-])c1 + ammonia (N) → NCNC(=O)c1cccc([N+](=O)[O-])c1 + hydrogen bromide (Br)             exchange of bromine for amino                       0.029    0.043                          -0.7
SC1CCN(C2CC2)C1 + hydrogen ([H][H]) → CC(C)N1CCC(S)C1                                                              opening of the three-membered ring with hydrogen    -1.607   -1.258                         21.3
SC1CCN(C2CC2)C1 + hydrogen ([H][H]) → CCCN1CCC(S)C1                                                                opening of the three-membered ring with hydrogen    -1.526   -1.189                         20.1
SC1CCN(C2CC2)C1 + chlorine (ClCl) → SC1CCN(C2CC2)C1Cl + hydrogen chloride (Cl)                                     chlorination of a saturated carbon                  -1.609   -1.593                         26.9
SC1CCN(C2CC2)C1 + chlorine (ClCl) → SC1CC(Cl)N(C2CC2)C1 + hydrogen chloride (Cl)                                   chlorination of a saturated carbon                  -1.581   -1.548                         26.2
C=C(C=CC(C)=O)CCl + hydrogen ([H][H]) → CC(=O)C=CC(C)CCl                                                           hydrogenation of the C=C bond                       -1.164   -0.789                         13.3
C=C(C=CC(C)=O)CCl + chlorine (ClCl) → C=C(C=CC(C)=O)C(Cl)Cl + hydrogen chloride (Cl)                               chlorination of a saturated carbon                  -1.085   -1.050                         17.8
C=C(C=CC(C)=O)CCl + methane (C) → C=C(C)CCl + C=CC(C)=O                                                            exchange of groups with methane                     0.323    0.227                          -3.8
C=C(C=CC(C)=O)CCl + chlorine (ClCl) → C=C(C=CC(=O)CCl)CCl + hydrogen chloride (Cl)                                 chlorination of a saturated carbon                  -1.060   -1.032                         17.4
Cc1c[nH]c2cc(S)ccc12 + chlorine (ClCl) → Sc1ccc2c(CCl)c[nH]c2c1 + hydrogen chloride (Cl)                           chlorination of a saturated carbon                  -1.204   -1.176                         19.9
Cc1c[nH]c2cc(S)ccc12 + nitric acid (O[N+](=O)[O-]) → Cc1c[nH]c2c([N+](=O)[O-])c(S)ccc12 + water (O)                nitration of the aromatic ring with nitric acid     -1.334   -1.222                         20.7
Cc1c[nH]c2cc(S)ccc12 + nitric acid (O[N+](=O)[O-]) → Cc1c[nH]c2cc(S)cc([N+](=O)[O-])c12 + water (O)                nitration of the aromatic ring with nitric acid     -1.205   -1.125                         19.0
Cc1c[nH]c2cc(S)ccc12 + chlorine (ClCl) → Cc1c(Cl)[nH]c2cc(S)ccc12 + hydrogen chloride (Cl)                         chlorination of the aromatic ring                   -1.228   -1.222                         20.7
CS(=O)(=O)OC=CCc1ccccc1 + water (O) → CS(=O)(=O)OCC(O)Cc1ccccc1                                                    addition of water to the C=C bond                   -0.503   0.004                          -0.1
CS(=O)(=O)OC=CCc1ccccc1 + chlorine (ClCl) → CS(=O)(=O)OC=CCc1cccc(Cl)c1 + hydrogen chloride (Cl)                   chlorination of the aromatic ring                   -1.217   -1.207                         20.4
CS(=O)(=O)OC=CCc1ccccc1 + bromine (BrBr) → CS(=O)(=O)OC(Br)C(Br)Cc1ccccc1                                          addition of bromine to the C=C bond                 -1.177   -0.670                         11.3
CS(=O)(=O)OC=CCc1ccccc1 + water (O) → CS(=O)(=O)OC(O)CCc1ccccc1                                                    addition of water to the C=C bond                   -0.830   -0.335                         5.7
COP(=O)(OC)Oc1ccc(C(C)=O)o1 + water (O) → methanol (CO) + COP(=O)(O)Oc1ccc(C(C)=O)o1                               hydrolysis of the phosphate                         0.138    0.091                          -1.5
COP(=O)(OC)Oc1ccc(C(C)=O)o1 + water (O) → COP(=O)(OC)Oc1ccc(C(C)(O)O)o1                                            hydration of the carbonyl group                     -0.012   0.500                          -8.5
COP(=O)(OC)Oc1ccc(C(C)=O)o1 + hydrogen ([H][H]) → COP(=O)(OC)Oc1ccc(C(C)O)o1                                       hydrogenation of the C=O bond                       -0.489   -0.103                         1.7
COP(=O)(OC)Oc1ccc(C(C)=O)o1 + water (O) → CC(=O)c1ccc(O)o1 + COP(=O)(O)OC                                          hydrolysis of the phosphate                         -0.116   -0.207                         3.5
CC(=O)C1CC(Cc2ccccc2)C(=O)O1 + hydrogen cyanide (C#N) → CC(O)(C#N)C1CC(Cc2ccccc2)C(=O)O1                           addition of hydrogen cyanide to the carbonyl group  -0.531   -0.016                         0.3
CC(=O)C1CC(Cc2ccccc2)C(=O)O1 + chlorine (ClCl) → CC(=O)C1(Cl)CC(Cc2ccccc2)C(=O)O1 + hydrogen chloride (Cl)         chlorination of a saturated carbon                  -1.320   -1.297                         21.9
CC(=O)C1CC(Cc2ccccc2)C(=O)O1 + water (O) → CC(O)(O)C1CC(Cc2ccccc2)C(=O)O1                                          hydration of the carbonyl group                     -0.327   0.195                          -3.3
CC(=O)C1CC(Cc2ccccc2)C(=O)O1 + methylamine (CN) → CN=C(C)C1CC(Cc2ccccc2)C(=O)O1 + water (O)                        imine formation with methylamine                    -0.030   -0.016                         0.3
O=[N+]([O-])c1ccc(Br)cn1 + nitric acid (O[N+](=O)[O-]) → O=[N+]([O-])c1ccc(Br)c([N+](=O)[O-])n1 + water (O)        nitration of the aromatic ring with nitric acid     -0.888   -0.837                         14.1
O=[N+]([O-])c1ccc(Br)cn1 + hydrogen chloride (Cl) → O=[N+]([O-])c1ccc(Cl)cn1 + hydrogen bromide (Br)               exchange of bromine for chlorine                    0.047    0.047                          -0.8
O=[N+]([O-])c1ccc(Br)cn1 + nitric acid (O[N+](=O)[O-]) → O=[N+]([O-])c1cc(Br)cnc1[N+](=O)[O-] + water (O)          nitration of the aromatic ring with nitric acid     -0.761   -0.699                         11.8
O=[N+]([O-])c1ccc(Br)cn1 + chlorine (ClCl) → O=[N+]([O-])c1ccc(Br)c(Cl)n1 + hydrogen chloride (Cl)                 chlorination of the aromatic ring                   -1.192   -1.162                         19.6